**Bond strengths (computed, isolated molecules, 298.15 K, from a machine-learned potential, ±0.5 kcal/mol)**

**C=CCC(C)CCl**

bond: radicals formed; bond dissociation enthalpy (kcal/mol)
C-H: [CH]=CCC(C)CCl + [H]; 111.5
C-H: C=[C]CC(C)CCl + [H]; 107.6
C-H: [CH2]C(CCl)CC=C + [H]; 102.1
C-C: [CH]=C + [CH2]C(C)CCl; 101.1
C-H: C=CCC(C)[CH]Cl + [H]; 98.1
C-H: C=CC[C](C)CCl + [H]; 95.6
C-C: C=CC[CH]C + [CH2]Cl; 88.4
C-C: C=CC[CH]CCl + [CH3]; 88.3
C-H: C=C[CH]C(C)CCl + [H]; 85.9
C-Cl: [CH2]C(C)CC=C + [Cl]; 85.8
C-C: [CH2]C=C + C[CH]CCl; 72.9

**C=CCC(C)C[N+](=O)[O-]**

C-H: [CH]=CCC(C)C[N+](=O)[O-] + [H]; 111.9
C-H: C=[C]CC(C)C[N+](=O)[O-] + [H]; 107.9
C-H: [CH2]C(CC=C)C[N+](=O)[O-] + [H]; 102.3
C-C: [CH]=C + [CH2]C(C)C[N+](=O)[O-]; 101.2
C-H: C=CCC(C)[CH][N+](=O)[O-] + [H]; 97.2
C-H: C=CC[C](C)C[N+](=O)[O-] + [H]; 96.7
C-C: C=CC[CH]C + [CH2][N+](=O)[O-]; 90.5
C-C: C=CC[CH]C[N+](=O)[O-] + [CH3]; 89.4
C-H: C=C[CH]C(C)C[N+](=O)[O-] + [H]; 85.9
C-C: [CH2]C=C + C[CH]C[N+](=O)[O-]; 74.2
C-N: [CH2]C(C)CC=C + O=[N+][O-]; 62.9

**CC(=O)CC(C)CBr**

C-H: [CH2]C(CBr)CC(C)=O + [H]; 102.2
C-H: CC(=O)CC(C)[CH]Br + [H]; 99.5
C-H: [CH2]C(=O)CC(C)CBr + [H]; 96.5
C-H: C[C](CBr)CC(C)=O + [H]; 94.3
C-H: CC(=O)[CH]C(C)CBr + [H]; 93.1
C-C: C[CH]CC(C)=O + [CH2]Br; 90.0
C-C: CC(=O)C[CH]CBr + [CH3]; 87.5
C-C: [CH3] + CC(CBr)C[C]=O; 85.4
C-C: C[C]=O + [CH2]C(C)CBr; 84.9
C-C: [CH2]C(C)=O + C[CH]CBr; 80.7
C-Br: [CH2]C(C)CC(C)=O + [Br]; 72.7

**CC(=O)CC(C)CC#N**

C-C: [CH2]C(C)CC(C)=O + [C]#N; 123.0
C-H: [CH2]C(CC#N)CC(C)=O + [H]; 102.4
C-H: C[C](CC#N)CC(C)=O + [H]; 98.0
C-H: [CH2]C(=O)CC(C)CC#N + [H]; 96.4
C-H: CC(=O)CC(C)[CH]C#N + [H]; 94.2
C-H: CC(=O)[CH]C(C)CC#N + [H]; 93.4
C-C: CC(=O)C[CH]CC#N + [CH3]; 90.5
C-C: [CH3] + CC(C[C]=O)CC#N; 85.7
C-C: [CH2]C(C)=O + C[CH]CC#N; 85.5
C-C: C[C]=O + [CH2]C(C)CC#N; 85.3
C-C: C[CH]CC(C)=O + [CH2]C#N; 83.9

**CC(=O)CC(C)CCO**

O-H: CC(=O)CC(C)CC[O] + [H]; 107.2
C-H: [CH2]C(CCO)CC(C)=O + [H]; 103.0
C-H: CC(=O)CC(C)[CH]CO + [H]; 99.2
C-H: [CH2]C(=O)CC(C)CCO + [H]; 98.0
C-O: [CH2]CC(C)CC(C)=O + [OH]; 96.0
C-H: C[C](CCO)CC(C)=O + [H]; 95.7
C-H: CC(=O)CC(C)C[CH]O + [H]; 94.5
C-H: CC(=O)[CH]C(C)CCO + [H]; 93.8
C-C: C[CH]CC(C)=O + [CH2]CO; 90.5
C-C: [CH2]C(C)CC(C)=O + [CH2]O; 88.7
C-C: CC(=O)C[CH]CCO + [CH3]; 87.9
C-C: C[C]=O + [CH2]C(C)CCO; 86.2
C-C: [CH3] + CC(C[C]=O)CCO; 85.9
C-C: [CH2]C(C)=O + C[CH]CCO; 84.8

**CC(C)CC(C)CBr**

C-H: [CH2]C(CBr)CC(C)C + [H]; 102.4
C-H: [CH2]C(C)CC(C)CBr + [H]; 101.5
C-H: CC(C)[CH]C(C)CBr + [H]; 99.5
C-H: CC(C)CC(C)[CH]Br + [H]; 98.9
C-H: C[C](C)CC(C)CBr + [H]; 96.4
C-H: C[C](CBr)CC(C)C + [H]; 92.5
C-C: C[CH]CC(C)C + [CH2]Br; 88.7
C-C: [CH3] + C[CH]CC(C)CBr; 87.9
C-C: C[CH]C + [CH2]C(C)CBr; 87.7
C-C: CC(C)C[CH]CBr + [CH3]; 85.2
C-C: [CH2]C(C)C + C[CH]CBr; 84.8
C-Br: [CH2]C(C)CC(C)C + [Br]; 72.3

**CC(C)CC(C)CC#N**

C-C: [CH2]C(C)CC(C)C + [C]#N; 122.5
C-H: [CH2]C(CC#N)CC(C)C + [H]; 102.5
C-H: [CH2]C(C)CC(C)CC#N + [H]; 101.5
C-H: CC(C)[CH]C(C)CC#N + [H]; 99.9
C-H: C[C](CC#N)CC(C)C + [H]; 97.6
C-H: C[C](C)CC(C)CC#N + [H]; 96.4
C-H: CC(C)CC(C)[CH]C#N + [H]; 93.3
C-C: CC(C)C[CH]CC#N + [CH3]; 89.6
C-C: [CH2]C(C)C + C[CH]CC#N; 89.5
C-C: [CH3] + C[CH]CC(C)CC#N; 88.0
C-C: C[CH]C + [CH2]C(C)CC#N; 87.9
C-C: C[CH]CC(C)C + [CH2]C#N; 82.4

**CC(C)CC(C)CCl**

C-H: [CH2]C(CCl)CC(C)C + [H]; 102.2
C-H: [CH2]C(C)CC(C)CCl + [H]; 101.9
C-H: CC(C)[CH]C(C)CCl + [H]; 99.5
C-H: CC(C)CC(C)[CH]Cl + [H]; 97.7
C-H: C[C](C)CC(C)CCl + [H]; 96.8
C-H: C[C](CCl)CC(C)C + [H]; 94.8
C-C: [CH3] + C[CH]CC(C)CCl; 87.9
C-C: C[CH]C + [CH2]C(C)CCl; 87.6
C-C: CC(C)C[CH]CCl + [CH3]; 87.4
C-C: C[CH]CC(C)C + [CH2]Cl; 87.2
C-C: [CH2]C(C)C + C[CH]CCl; 86.6
C-Cl: [CH2]C(C)CC(C)C + [Cl]; 85.8